Bond strengths (calculated, isolated molecules, 298.15 K, ±2 kJ/mol)

**O=C1CCC(B(O)O)N1**

{"bond": "C-H", "radicals_formed": "O=C1CC[C](B(O)O)N1 + [H]", "bond_dissociation_enthalpy_kj_per_mol": 340.3}
{"bond": "C-H", "radicals_formed": "O=C1[CH]CC(B(O)O)N1 + [H]", "bond_dissociation_enthalpy_kj_per_mol": 398.3}
{"bond": "C-B", "radicals_formed": "O=C1CC[CH]N1 + O[B]O", "bond_dissociation_enthalpy_kj_per_mol": 398.9}
{"bond": "C-H", "radicals_formed": "O=C1C[CH]C(B(O)O)N1 + [H]", "bond_dissociation_enthalpy_kj_per_mol": 406.9}
{"bond": "N-H", "radicals_formed": "O=C1CCC(B(O)O)[N]1 + [H]", "bond_dissociation_enthalpy_kj_per_mol": 437.4}
{"bond": "O-H", "radicals_formed": "[O]B(O)C1CCC(=O)N1 + [H]", "bond_dissociation_enthalpy_kj_per_mol": 462.5}
{"bond": "B-O", "radicals_formed": "O=C1CCC([B]O)N1 + [OH]", "bond_dissociation_enthalpy_kj_per_mol": 633.3}

**C=CC(=O)CC(F)(F)F**

{"bond": "C-C", "radicals_formed": "C=C[C]=O + [CH2]C(F)(F)F", "bond_dissociation_enthalpy_kj_per_mol": 345.8}
{"bond": "C-C", "radicals_formed": "[CH2]C(=O)C=C + F[C](F)F", "bond_dissociation_enthalpy_kj_per_mol": 383.8}
{"bond": "C-C", "radicals_formed": "[CH]=C + O=[C]CC(F)(F)F", "bond_dissociation_enthalpy_kj_per_mol": 399.3}
{"bond": "C-H", "radicals_formed": "C=CC(=O)[CH]C(F)(F)F + [H]", "bond_dissociation_enthalpy_kj_per_mol": 408.0}
{"bond": "C-H", "radicals_formed": "C=[C]C(=O)CC(F)(F)F + [H]", "bond_dissociation_enthalpy_kj_per_mol": 450.2}
{"bond": "C-H", "radicals_formed": "[CH]=CC(=O)CC(F)(F)F + [H]", "bond_dissociation_enthalpy_kj_per_mol": 462.8}
{"bond": "C-F", "radicals_formed": "C=CC(=O)C[C](F)F + [F]", "bond_dissociation_enthalpy_kj_per_mol": 528.1}